Bonds broken and formed, calculated (isolated molecules, 298.15 K, bond dissociation enthalpies in kcal/mol, from a machine-learned potential, ±0.5 kcal/mol)

ClC1CCN(Cl)CC1 + bromine (BrBr) → ClN1CCC(Cl)(Br)CC1 + hydrogen bromide (Br): ΔH -9.9 kcal/mol
  broken: C-H in ClC1CCN(Cl)CC1 96.8, Br-Br in bromine (BrBr) 46.0
  formed: C-Br in ClN1CCC(Cl)(Br)CC1 65.5, H-Br in hydrogen bromide (Br) 87.2